Conformers of ClCc1cccc(C[C@H]2CO2)c1, computed (gas phase, atoms numbered as in the SMILES, hydrogens last, from a machine-learned potential, ±0.4 kJ/mol)

conformer: shape | energy above the lowest (kJ/mol)
1: Cl1-C2-C3-C4 -85°; C6-C7-C8-C9 -108°; C7-C8-C9-C10 -146° | 0.0
2: Cl1-C2-C3-C4 -95°; C6-C7-C8-C9 67°; C7-C8-C9-C10 -148° | 0.5
3: Cl1-C2-C3-C4 -94°; C6-C7-C8-C9 87°; C7-C8-C9-C10 92° | 1.2
4: Cl1-C2-C3-C4 92°; C6-C7-C8-C9 -92°; C7-C8-C9-C10 93° | 1.5
5: Cl1-C2-C3-C4 93°; C6-C7-C8-C9 90°; C7-C8-C9-C10 94° | 1.8